Calculated conformers (isolated molecules, atoms numbered as in the SMILES, hydrogens last, from a machine-learned potential, ±0.4 kJ/mol)

**O=C(CS)c1cccc(Br)c1**

{"conformer": "1", "shape": "O1-C2-C3-S4 99°; C2-C3-S4-H14 -58°; O1-C2-C5-C6 6°", "energy_above_the_lowest_kj_per_mol": 0.00}
{"conformer": "2", "shape": "O1-C2-C3-S4 -99°; C2-C3-S4-H14 58°; O1-C2-C5-C6 173°", "energy_above_the_lowest_kj_per_mol": 0.20}
{"conformer": "3", "shape": "O1-C2-C3-S4 1°; C2-C3-S4-H14 -1°; O1-C2-C5-C6 -180°", "energy_above_the_lowest_kj_per_mol": 1.48}
{"conformer": "4", "shape": "O1-C2-C3-S4 102°; C2-C3-S4-H14 67°; O1-C2-C5-C6 -9°", "energy_above_the_lowest_kj_per_mol": 2.79}
{"conformer": "5", "shape": "O1-C2-C3-S4 -102°; C2-C3-S4-H14 -66°; O1-C2-C5-C6 -170°", "energy_above_the_lowest_kj_per_mol": 3.41}

18
O=C(CS)c1cccc(Br)c1 conformer 1, 0.00 kJ/mol
O -1.1264 0.3786 2.3599
C -0.2003 0.0498 1.6472
C 1.0136 -0.6085 2.2637
S 0.9295 -2.4112 2.0569
C -0.2522 0.2737 0.1704
C -1.3309 0.9932 -0.3455
C -1.4161 1.2400 -1.7075
C -0.4338 0.7654 -2.5724
C 0.6301 0.0436 -2.0495
Br 1.9571 -0.6265 -3.2135
C 0.7372 -0.2055 -0.6889
H 1.0449 -0.3522 3.3179
H 1.9403 -0.2966 1.7868
H -0.2349 -2.5602 2.6987
H -2.0866 1.3510 0.3381
H -2.2479 1.8031 -2.1055
H -0.4927 0.9489 -3.6349
H 1.5693 -0.7865 -0.3220

18
O=C(CS)c1cccc(Br)c1 conformer 2, 0.20 kJ/mol
O -0.1491 -2.0492 1.5851
C -0.5799 -1.3771 0.6707
C -1.7574 -1.8842 -0.1318
S -1.1923 -2.6590 -1.6741
C 0.0411 -0.0632 0.3219
C -0.3293 0.6727 -0.8030
C 0.2839 1.8914 -1.0695
C 1.2612 2.3887 -0.2164
C 1.6191 1.6470 0.9044
Br 2.9380 2.3245 2.0720
C 1.0265 0.4279 1.1815
H -2.4283 -1.0821 -0.4314
H -2.2996 -2.6036 0.4736
H -0.4092 -3.5700 -1.0849
H -1.0741 0.2943 -1.4869
H 0.0031 2.4574 -1.9460
H 1.7406 3.3356 -0.4144
H 1.3059 -0.1511 2.0492

18
O=C(CS)c1cccc(Br)c1 conformer 3, 1.48 kJ/mol
O 1.9151 1.2898 -0.9302
C 0.8424 1.2447 -0.3699
C 0.1140 2.4943 0.0935
S 0.9778 4.0309 -0.2892
C 0.1790 -0.0687 -0.1002
C -1.0586 -0.1690 0.5343
C -1.6268 -1.4180 0.7571
C -0.9687 -2.5718 0.3513
C 0.2658 -2.4588 -0.2798
Br 1.1628 -4.0258 -0.8291
C 0.8472 -1.2246 -0.5104
H -0.0357 2.4160 1.1710
H -0.8721 2.5067 -0.3712
H 2.0253 3.4153 -0.8540
H -1.5850 0.7165 0.8577
H -2.5852 -1.4959 1.2493
H -1.4023 -3.5461 0.5202
H 1.8051 -1.1354 -1.0003

18
O=C(CS)c1cccc(Br)c1 conformer 4, 2.79 kJ/mol
O -1.0601 -2.2718 -1.1949
C -0.1389 -1.5483 -0.8829
C 1.2575 -1.8204 -1.3970
S 1.6742 -0.7093 -2.7725
C -0.3654 -0.3557 -0.0074
C -1.6809 0.0107 0.2794
C -1.9373 1.1026 1.0943
C -0.8887 1.8399 1.6378
C 0.4158 1.4643 1.3508
Br 1.8504 2.4496 2.0833
C 0.6916 0.3771 0.5331
H 1.2628 -2.8202 -1.8217
H 2.0135 -1.7601 -0.6182
H 1.7030 0.4239 -2.0629
H -2.4826 -0.5745 -0.1459
H -2.9560 1.3877 1.3137
H -1.0794 2.6907 2.2747
H 1.7205 0.1138 0.3362

**O=C(CS)c1cccc(C2CC2)c1**

{"conformer": "1", "shape": "O1-C2-C3-S4 1°; C2-C3-S4-H16 -1°; O1-C2-C5-C6 179°; C8-C9-C10-C11 37°", "energy_above_the_lowest_kj_per_mol": 0.00}
{"conformer": "2", "shape": "O1-C2-C3-S4 102°; C2-C3-S4-H16 64°; O1-C2-C5-C6 170°; C8-C9-C10-C11 -36°", "energy_above_the_lowest_kj_per_mol": 2.20}
{"conformer": "3", "shape": "O1-C2-C3-S4 99°; C2-C3-S4-H16 -58°; O1-C2-C5-C6 2°; C8-C9-C10-C11 -126°", "energy_above_the_lowest_kj_per_mol": 3.46}
{"conformer": "4", "shape": "O1-C2-C3-S4 -1°; C2-C3-S4-H16 2°; O1-C2-C5-C6 0°; C8-C9-C10-C11 63°", "energy_above_the_lowest_kj_per_mol": 4.31}
{"conformer": "5", "shape": "O1-C2-C3-S4 -2°; C2-C3-S4-H16 3°; O1-C2-C5-C6 -177°; C8-C9-C10-C11 61°", "energy_above_the_lowest_kj_per_mol": 4.40}